Bond dissociation enthalpies, calculated (isolated molecules, 298.15 K, machine-learned potential, ±2 kJ/mol)

C#CN1CCN(S)CC1

bond: radicals formed, bond dissociation enthalpy (kJ/mol)
N-S: C#CN1CC[N]CC1 + sulfanyl radical ([SH]), 262
S-H: C#CN1CCN([S])CC1 + hydrogen atom ([H]), 298
C-H: C#CN1[CH]CN(S)CC1 + hydrogen atom ([H]), 396
C-H: C#CN1C[CH]N(S)CC1 + hydrogen atom ([H]), 397
C-H: [C]#CN1CCN(S)CC1 + hydrogen atom ([H]), 477
C-N: [C]#C + SN1CC[N]CC1, 481

C#CN1CCN(SC)CC1

C-S: C#CN1CCN([S])CC1 + methyl radical ([CH3]), 246
N-S: C#CN1CC[N]CC1 + C[S], 259
C-H: C#CN1C[CH]N(SC)CC1 + hydrogen atom ([H]), 393
C-H: C#CN1CCN(S[CH2])CC1 + hydrogen atom ([H]), 394
C-H: C#CN1[CH]CN(SC)CC1 + hydrogen atom ([H]), 397
C-H: [C]#CN1CCN(SC)CC1 + hydrogen atom ([H]), 475
C-N: [C]#C + CSN1CC[N]CC1, 482

C=CN1CCN(C(=O)O)CC1

C-H: C=CN1[CH]CN(C(=O)O)CC1 + hydrogen atom ([H]), 386
C-H: C=CN1C[CH]N(C(=O)O)CC1 + hydrogen atom ([H]), 395
C-N: vinyl radical ([CH]=C) + O=C(O)N1CC[N]CC1, 405
C-N: C=CN1CC[N]CC1 + O=[C]O, 408
C-H: C=[C]N1CCN(C(=O)O)CC1 + hydrogen atom ([H]), 450
C-O: C=CN1CCN([C]=O)CC1 + hydroxyl radical ([OH]), 452
O-H: C=CN1CCN(C([O])=O)CC1 + hydrogen atom ([H]), 453
C-H: [CH]=CN1CCN(C(=O)O)CC1 + hydrogen atom ([H]), 470

C=CN1CCN(C(C)(C)C)CC1

C-N: C=CN1CC[N]CC1 + tert-butyl radical (C[C](C)C), 321
C-C: C=CN1CCN([C](C)C)CC1 + methyl radical ([CH3]), 340
C-H: C=CN1[CH]CN(C(C)(C)C)CC1 + hydrogen atom ([H]), 386
C-H: C=CN1C[CH]N(C(C)(C)C)CC1 + hydrogen atom ([H]), 387
C-N: vinyl radical ([CH]=C) + CC(C)(C)N1CC[N]CC1, 407
C-H: [CH2]C(C)(C)N1CCN(C=C)CC1 + hydrogen atom ([H]), 424
C-H: C=[C]N1CCN(C(C)(C)C)CC1 + hydrogen atom ([H]), 448
C-H: [CH]=CN1CCN(C(C)(C)C)CC1 + hydrogen atom ([H]), 475